A distorted molecule: calculated positions (Å) and forces (eV/Å, ±0.009); atoms in the order of the SMILES, hydrogens last

C=C[C@H](C=O)O/C=C\OC(F)(F)F

Energy above the relaxed shape: 4.619 eV

20
positions, forces
C -1.419 -1.932 -1.055 9.733 -7.231 4.235
C -1.959 -0.867 -1.178 -8.742 8.169 -3.320
C -1.622 0.530 -1.012 8.018 -2.197 -4.979
C -1.162 1.246 -2.526 -1.998 -2.643 5.254
O -2.024 1.669 -3.155 -3.043 1.949 -3.194
O -0.250 0.512 -0.448 -0.323 1.622 -8.944
C -0.299 0.318 0.732 3.560 -0.361 13.150
C 0.829 0.361 1.639 -2.477 -0.666 -0.650
O 2.063 0.278 1.101 1.668 1.894 -1.689
C 3.186 0.158 1.923 -6.638 -2.809 -1.199
F 4.141 0.156 1.152 4.559 0.825 -2.196
F 3.000 -1.037 2.422 0.949 -2.739 1.574
F 3.230 0.926 2.920 0.752 3.014 1.873
H -1.726 -2.922 -1.090 -1.155 -1.230 -0.873
H -0.319 -1.918 -0.535 -2.417 -0.060 -1.254
H -2.948 -0.894 -1.694 0.160 -0.061 0.551
H -2.135 1.202 -0.517 -3.162 2.875 2.451
H -0.164 1.284 -2.754 2.952 -0.153 -0.326
H -1.238 0.388 1.227 -0.730 -0.221 0.607
H 0.952 0.276 2.748 -1.663 0.022 -1.070